## Conformers (calculated, gas phase, atoms numbered as in the SMILES, hydrogens last, from a machine-learned potential, ±0.004 eV)

### NC[C@H]1C(=O)OC[C@H]1C(=O)O

| conformer | shape | ΔE (eV) |
| --- | --- | --- |
| 1 | H12-N1-C2-C3 -63°; N1-C2-C3-C4 -177°; C7-C8-C9-O10 -1°; C8-C9-O11-H20 -12°; hydrogen bond O11-H···N1 1.79 Å | 0.000 |
| 2 | H12-N1-C2-C3 77°; N1-C2-C3-C4 -53°; C7-C8-C9-O10 9°; C8-C9-O11-H20 -178° | 0.048 |
| 3 | H12-N1-C2-C3 62°; N1-C2-C3-C4 -53°; C7-C8-C9-O10 22°; C8-C9-O11-H20 -178° | 0.072 |
| 4 | H12-N1-C2-C3 64°; N1-C2-C3-C4 64°; C7-C8-C9-O10 8°; C8-C9-O11-H20 -179° | 0.083 |
| 5 | H12-N1-C2-C3 79°; N1-C2-C3-C4 169°; C7-C8-C9-O10 22°; C8-C9-O11-H20 -178° | 0.083 |

### COC(C)(C)[C@]1(C(C)=O)[C@](C)(OC)[C@@H]2SNC[C@@]21O

| conformer | shape | ΔE (eV) |
| --- | --- | --- |
| 1 | C1-O2-C3-C4 165°; O2-C3-C6-C7 -33°; C3-C6-C7-C8 -47°; C6-C10-O12-C13 178°; C17-C18-O19-H42 174°; hydrogen bond O19-H···O9 1.78 Å | 0.000 |
| 2 | C1-O2-C3-C4 -49°; O2-C3-C6-C7 55°; C3-C6-C7-C8 -52°; C6-C10-O12-C13 180°; C17-C18-O19-H42 176°; hydrogen bond O19-H···O9 1.80 Å | 0.017 |
| 3 | C1-O2-C3-C4 61°; O2-C3-C6-C7 66°; C3-C6-C7-C8 -49°; C6-C10-O12-C13 179°; C17-C18-O19-H42 175°; hydrogen bond O19-H···O9 1.80 Å | 0.057 |
| 4 | C1-O2-C3-C4 54°; O2-C3-C6-C7 -39°; C3-C6-C7-C8 -47°; C6-C10-O12-C13 179°; C17-C18-O19-H42 175°; hydrogen bond O19-H···O9 1.79 Å | 0.091 |

### COC(C)(C)[C@]1(C(C)=O)[C@]2(O)CNS[C@@H]2[C@@]1(C)OC

| conformer | shape | ΔE (eV) |
| --- | --- | --- |
| 1 | C1-O2-C3-C4 -44°; O2-C3-C6-C7 -179°; C3-C6-C7-C8 -172°; C6-C10-O11-H32 -177°; C15-C16-O18-C19 -70°; hydrogen bond N13-H···O2 2.27 Å | 0.000 |
| 2 | C1-O2-C3-C4 44°; O2-C3-C6-C7 175°; C3-C6-C7-C8 -171°; C6-C10-O11-H32 180°; C15-C16-O18-C19 -68° | 0.233 |
| 3 | C1-O2-C3-C4 47°; O2-C3-C6-C7 176°; C3-C6-C7-C8 -166°; C6-C10-O11-H32 179°; C15-C16-O18-C19 175° | 0.234 |
| 4 | C1-O2-C3-C4 75°; O2-C3-C6-C7 179°; C3-C6-C7-C8 -166°; C6-C10-O11-H32 179°; C15-C16-O18-C19 175° | 0.241 |
| 5 | C1-O2-C3-C4 41°; O2-C3-C6-C7 -76°; C3-C6-C7-C8 49°; C6-C10-O11-H32 48°; C15-C16-O18-C19 -169°; hydrogen bond O11-H···O9 1.76 Å | 0.250 |